Computed conformers (gas phase, atoms numbered as in the SMILES, hydrogens last, from a machine-learned potential, ±0.4 kJ/mol)

**C[C@](CCCO)(COC(F)(F)F)N(O)[C@H]1C[C@H]2NCC[C@@H]2CN1**

| conformer | shape | relative energy (kJ/mol) |
| --- | --- | --- |
| 1 | C1-C2-C3-C4 -161°; C2-C3-C4-C5 -75°; C3-C4-C5-O6 70°; C4-C5-O6-H33 -62°; C1-C2-C7-O8 -46°; N13 on C15 equatorial; N18 on C17 equatorial; C20 on C21 equatorial; hydrogen bond O14-H···N23 2.12 Å | 0.0 |
| 2 | C1-C2-C3-C4 -177°; C2-C3-C4-C5 -179°; C3-C4-C5-O6 177°; C4-C5-O6-H33 63°; C1-C2-C7-O8 68°; N13 on C15 equatorial; N18 on C17 equatorial; C20 on C21 equatorial | 14.5 |
| 3 | C1-C2-C3-C4 -46°; C2-C3-C4-C5 -173°; C3-C4-C5-O6 -65°; C4-C5-O6-H33 65°; C1-C2-C7-O8 -46°; N13 on C15 equatorial; N18 on C17 equatorial; C20 on C21 equatorial; hydrogen bond O14-H···N23 2.14 Å | 18.7 |
| 4 | C1-C2-C3-C4 69°; C2-C3-C4-C5 -180°; C3-C4-C5-O6 179°; C4-C5-O6-H33 178°; C1-C2-C7-O8 -38°; N13 on C15 equatorial; N18 on C17 equatorial; C20 on C21 equatorial | 20.2 |
| 5 | C1-C2-C3-C4 174°; C2-C3-C4-C5 65°; C3-C4-C5-O6 163°; C4-C5-O6-H33 173°; C1-C2-C7-O8 -51°; N13 on C15 equatorial; N18 on C17 equatorial; C20 on C21 equatorial | 26.9 |

**C[C@](CCCO)(COC(F)(F)F)N(O)[C@H]1C[C@@H]2NCC[C@@H]2CN1**

| conformer | shape | relative energy (kJ/mol) |
| --- | --- | --- |
| 1 | C1-C2-C3-C4 -179°; C2-C3-C4-C5 -100°; C3-C4-C5-O6 63°; C4-C5-O6-H33 12°; C1-C2-C7-O8 62°; N13 on C15 equatorial; N18 on C17 axial; C20 on C21 equatorial; hydrogen bond O14-H···O6 1.98 Å | 0.0 |
| 2 | C1-C2-C3-C4 49°; C2-C3-C4-C5 61°; C3-C4-C5-O6 56°; C4-C5-O6-H33 171°; C1-C2-C7-O8 171°; N13 on C15 equatorial; N18 on C17 axial; C20 on C21 equatorial; hydrogen bond O14-H···O6 1.85 Å | 7.8 |
| 3 | C1-C2-C3-C4 174°; C2-C3-C4-C5 62°; C3-C4-C5-O6 48°; C4-C5-O6-H33 66°; C1-C2-C7-O8 -43°; N13 on C15 equatorial; N18 on C17 axial; C20 on C21 equatorial | 17.1 |
| 4 | C1-C2-C3-C4 37°; C2-C3-C4-C5 176°; C3-C4-C5-O6 62°; C4-C5-O6-H33 -178°; C1-C2-C7-O8 177°; N13 on C15 equatorial; N18 on C17 axial; C20 on C21 equatorial | 24.4 |
| 5 | C1-C2-C3-C4 -71°; C2-C3-C4-C5 174°; C3-C4-C5-O6 -63°; C4-C5-O6-H33 -66°; C1-C2-C7-O8 40° | 25.2 |

**C[C@H](CCCO)C1(C)CSC1**

| conformer | shape | relative energy (kJ/mol) |
| --- | --- | --- |
| 1 | C1-C2-C3-C4 66°; C2-C3-C4-C5 177°; C3-C4-C5-O6 61°; C4-C5-O6-H22 66°; C1-C2-C7-C8 63° | 0.0 |
| 2 | C1-C2-C3-C4 63°; C2-C3-C4-C5 58°; C3-C4-C5-O6 53°; C4-C5-O6-H22 63°; C1-C2-C7-C8 63° | 0.1 |
| 3 | C1-C2-C3-C4 62°; C2-C3-C4-C5 58°; C3-C4-C5-O6 59°; C4-C5-O6-H22 -69°; C1-C2-C7-C8 64° | 2.3 |
| 4 | C1-C2-C3-C4 175°; C2-C3-C4-C5 -175°; C3-C4-C5-O6 -64°; C4-C5-O6-H22 179°; C1-C2-C7-C8 70° | 2.6 |
| 5 | C1-C2-C3-C4 174°; C2-C3-C4-C5 -172°; C3-C4-C5-O6 61°; C4-C5-O6-H22 66°; C1-C2-C7-C8 70° | 4.0 |

**C[C@H](CCCO)[C@]1(C=O)CC[C@H]1N(C)c1cnn[nH]1**

| conformer | shape | relative energy (kJ/mol) |
| --- | --- | --- |
| 1 | C1-C2-C3-C4 62°; C2-C3-C4-C5 57°; C3-C4-C5-O6 52°; C4-C5-O6-H30 66°; C1-C2-C7-C8 -172° | 0.0 |
| 2 | C1-C2-C3-C4 61°; C2-C3-C4-C5 172°; C3-C4-C5-O6 -62°; C4-C5-O6-H30 -179°; C1-C2-C7-C8 60° | 3.3 |
| 3 | C1-C2-C3-C4 59°; C2-C3-C4-C5 173°; C3-C4-C5-O6 176°; C4-C5-O6-H30 65°; C1-C2-C7-C8 -176° | 5.1 |
| 4 | C1-C2-C3-C4 58°; C2-C3-C4-C5 59°; C3-C4-C5-O6 174°; C4-C5-O6-H30 177°; C1-C2-C7-C8 -170° | 7.8 |
| 5 | C1-C2-C3-C4 56°; C2-C3-C4-C5 58°; C3-C4-C5-O6 61°; C4-C5-O6-H30 -66°; C1-C2-C7-C8 -176°; hydrogen bond N19-H···O9 1.96 Å | 9.2 |

**C[C@H](CCCO)[C@]1(C=O)CC[C@@H]1N(C)c1cnn[nH]1**

| conformer | shape | relative energy (kJ/mol) |
| --- | --- | --- |
| 1 | C1-C2-C3-C4 73°; C2-C3-C4-C5 70°; C3-C4-C5-O6 -75°; C4-C5-O6-H30 -168°; C1-C2-C7-C8 72°; hydrogen bond N19-H···O9 1.92 Å | 0.0 |
| 2 | C1-C2-C3-C4 -44°; C2-C3-C4-C5 -154°; C3-C4-C5-O6 78°; C4-C5-O6-H30 -116°; C1-C2-C7-C8 73°; hydrogen bond O6-H···N18 2.16 Å; hydrogen bond N19-H···O9 1.86 Å | 6.1 |
| 3 | C1-C2-C3-C4 98°; C2-C3-C4-C5 -61°; C3-C4-C5-O6 -174°; C4-C5-O6-H30 -56°; C1-C2-C7-C8 69°; hydrogen bond N19-H···O9 1.91 Å | 12.7 |
| 4 | C1-C2-C3-C4 88°; C2-C3-C4-C5 175°; C3-C4-C5-O6 63°; C4-C5-O6-H30 -175°; C1-C2-C7-C8 68° | 19.1 |
| 5 | C1-C2-C3-C4 180°; C2-C3-C4-C5 -173°; C3-C4-C5-O6 -60°; C4-C5-O6-H30 -177°; C1-C2-C7-C8 77° | 22.8 |

**C[C@H](CCCO)[C@@]1(C=O)CC[C@@H]1N(C)c1cnn[nH]1**

| conformer | shape | relative energy (kJ/mol) |
| --- | --- | --- |
| 1 | C1-C2-C3-C4 -57°; C2-C3-C4-C5 -170°; C3-C4-C5-O6 69°; C4-C5-O6-H30 -177°; C1-C2-C7-C8 -83°; hydrogen bond N19-H···O6 1.88 Å | 0.0 |
| 2 | C1-C2-C3-C4 70°; C2-C3-C4-C5 178°; C3-C4-C5-O6 61°; C4-C5-O6-H30 69°; C1-C2-C7-C8 -64° | 10.7 |
| 3 | C1-C2-C3-C4 58°; C2-C3-C4-C5 54°; C3-C4-C5-O6 50°; C4-C5-O6-H30 68°; C1-C2-C7-C8 -74° | 13.0 |
| 4 | C1-C2-C3-C4 65°; C2-C3-C4-C5 -180°; C3-C4-C5-O6 62°; C4-C5-O6-H30 69°; C1-C2-C7-C8 63° | 16.8 |
| 5 | C1-C2-C3-C4 180°; C2-C3-C4-C5 180°; C3-C4-C5-O6 64°; C4-C5-O6-H30 -171°; C1-C2-C7-C8 -155° | 24.1 |